**Geometry (calculated, isolated molecules, Å, at the energy minimum)**

21
C8H7N5S
H 3.69 0.36 -0.93
C -1.89 -0.08 0.24
C 3.00 -0.46 -0.83
N 1.04 -1.40 0.10
N 2.41 -2.58 -1.47
N 3.25 -1.54 -1.55
H 0.01 -0.26 2.09
C -1.10 0.95 0.70
H -0.05 1.47 2.50
N -3.14 1.47 -1.10
H -1.73 -1.10 0.56
C 1.36 -2.46 -0.67
C 1.87 -0.39 0.02
H 0.70 -3.31 -0.63
C -2.90 0.24 -0.67
C 0.01 0.75 1.68
H -0.83 3.09 0.51
C -1.41 2.22 0.21
H -3.55 -0.52 -1.07
N -2.38 2.48 -0.65
S 1.65 1.06 0.96

Structure: c1cc(CSc2cnncn2)cnn1

29
C12H12N2O2S
C -1.51 3.47 0.39
O 0.48 2.03 1.03
C 1.92 -1.64 1.48
N 2.01 -2.94 -2.62
H -1.66 4.08 1.28
C 0.88 -2.90 -1.93
C 3.14 -2.11 -0.67
H -0.01 -3.22 -2.46
C -2.88 0.80 0.45
C 0.60 0.69 1.22
H -0.16 -2.47 -0.09
O -3.52 2.07 0.51
H -0.92 4.06 -0.33
H -3.36 0.18 1.20
H 4.07 -1.80 -0.21
C 0.79 -2.49 -0.60
H 0.98 -1.89 1.96
H -2.67 2.71 -1.27
C -1.43 0.98 0.73
H -3.52 3.92 -0.29
H -3.04 0.35 -0.54
C 3.12 -2.54 -1.99
H 2.74 -2.08 2.05
N -0.49 0.01 1.06
S 2.18 0.15 1.68
H 4.04 -2.58 -2.56
C -0.85 2.19 0.71
C -2.85 3.07 -0.25
C 1.95 -2.08 0.05

Structure: c1cc(CSc2nc3c(o2)CCOC3)ccn1

24
C11H9N3S
H -1.55 3.30 0.87
S 3.24 -3.47 -1.85
C -1.76 2.28 1.14
C 2.57 -1.35 -0.75
H -0.69 1.98 -1.29
C 3.64 -2.22 -0.81
C 0.32 -1.05 -1.68
N -2.32 1.96 2.35
H -2.90 0.16 3.32
C -2.02 0.05 1.28
H -0.50 -1.37 -2.31
C -0.96 0.98 -0.93
N 2.49 -0.20 -0.01
N 1.74 -2.96 -2.25
H -2.57 2.62 3.06
H 1.29 1.37 0.48
H -2.00 -1.00 1.04
C 0.25 0.09 -0.93
C 1.51 -1.81 -1.60
C -2.48 0.61 2.44
C 1.37 0.46 -0.11
H -1.70 0.59 -1.63
C -1.56 1.12 0.44
H 4.58 -2.15 -0.28

Structure: c1cc(Cc2cnc3csnc3c2)c[nH]1

31
C15H11N5
C 0.79 -1.78 -2.04
C 0.21 0.56 -1.36
C -1.94 -0.85 1.36
H -0.94 -0.73 -2.64
C -1.02 1.30 2.11
C -1.00 2.20 3.18
H -0.43 3.12 3.15
H 0.60 3.35 1.33
H 2.47 -1.00 -1.01
C 0.10 -0.51 -2.42
C 0.48 -3.10 -2.25
C 0.99 1.67 -1.58
N -1.66 2.01 4.31
C 2.33 -3.11 -1.19
C 0.49 2.57 0.59
H 1.76 3.53 -0.82
N -2.41 0.89 4.46
H 1.50 1.77 -2.53
C -0.46 0.43 -0.11
C 1.14 2.67 -0.61
N -2.49 0.00 3.52
H 3.23 -3.40 -0.67
H -2.56 -1.70 1.58
N 1.98 -1.80 -1.36
C -1.28 -0.71 0.18
H -1.37 -1.50 -0.56
C -0.32 1.45 0.86
H -0.38 -3.50 -2.76
N 1.45 -3.92 -1.72
H 0.53 -0.11 -3.34
C -1.81 0.17 2.35

Structure: c1cc(Cc2cnc[nH]2)c2ccc3nnncc3c2c1

24
C10H9N5
C 0.98 1.69 -0.39
N -0.50 -2.50 -1.52
N -0.64 -2.31 -2.84
H 1.58 1.36 -1.21
C 0.30 0.99 0.61
C -1.17 1.65 2.47
N 0.90 -0.89 -2.26
H 0.82 -2.41 0.72
N -0.13 3.22 0.87
C -0.59 -0.68 2.05
C 0.93 -1.46 0.20
H -1.87 0.02 3.64
H 0.99 3.77 -0.72
H -0.70 -1.72 2.35
H 0.25 -1.03 -4.29
C 0.19 -1.35 -3.27
C 0.44 -1.63 -1.20
H -1.30 -2.85 -3.37
H 1.99 -1.21 0.16
N 0.68 2.98 -0.17
C -0.37 1.99 1.36
H -1.68 2.42 3.04
C 0.19 -0.39 0.97
C -1.27 0.32 2.79

Structure: c1cc(Cc2nc[nH]n2)c2c[nH]nc2c1

28
C12H12N4
H 0.68 3.60 1.66
N 0.65 1.55 1.64
H 1.13 3.88 -0.76
C -3.18 -1.24 1.44
H 1.30 -1.61 1.24
C 1.14 1.74 -1.09
N 1.40 1.58 -2.44
C -1.05 -2.67 0.87
C 1.03 2.90 -0.33
H -4.10 -0.71 1.65
N -2.26 -3.18 0.64
C 1.19 -0.58 -1.50
H -1.86 0.35 2.10
H 1.62 -0.16 -3.62
N -3.34 -2.46 0.93
H 2.19 -1.00 -1.44
C 0.58 -0.87 1.60
C -0.82 -1.40 1.40
C 0.78 2.73 1.02
H 0.76 -0.71 2.66
H 1.11 2.32 -3.05
C 1.01 0.50 -0.47
C -1.94 -0.65 1.69
C 0.77 0.44 0.90
H 0.47 -1.40 -1.42
H -0.04 0.18 -3.12
H -0.23 -3.32 0.61
C 1.01 0.21 -2.81

Structure: c1cc(Cc2nccc3c2CCN3)cnn1